Vibrations, calculated (isolated molecules, harmonic)

CC(=O)O/N=C\CCl, C4H6ClNO2:

Frequencies (harmonic, cm-1): 30, 71, 107, 131, 191, 247, 298, 470, 483, 550, 571, 647, 800, 819, 886, 962, 978, 1031, 1068, 1087, 1192, 1238, 1286, 1339, 1409, 1467, 1472, 1483, 1691, 1846, 3076, 3096, 3151, 3154, 3186, 3199
Zero-point energy: 267 kJ/mol
Entropy at 298.15 K (vibrations below 60 cm^-1 counted as 60): 394.6 J/(mol K)
Rotational constants (GHz): 5.944, 0.627, 0.571

O=C[C@@H](F)CC(=O)O, C4H5FO3:

Frequencies (harmonic, cm-1): 53, 102, 129, 184, 247, 347, 404, 512, 538, 557, 666, 699, 852, 886, 940, 1021, 1099, 1130, 1179, 1242, 1323, 1344, 1348, 1405, 1433, 1457, 1787, 1819, 2998, 3069, 3078, 3134, 3769
Zero-point energy: 244 kJ/mol
Entropy at 298.15 K (vibrations below 60 cm^-1 counted as 60): 371.8 J/(mol K)
Rotational constants (GHz): 3.048, 1.560, 1.314